Geometry and vibrations of COc1ccc(CNC(=O)CCC#N)cc1, C12H14N2O2, calculated (gas phase, Å, at the energy minimum)

Vibrational wavenumbers, cm⁻¹: 15, 28, 37, 39, 75, 92, 144, 169, 190, 242, 251, 273, 299, 326, 356, 367, 422, 436, 480, 504, 526, 557, 577, 620, 646, 695, 723, 767, 830, 835, 842, 850, 862, 954, 962, 978, 1010, 1027, 1030, 1049, 1081, 1105, 1132, 1183, 1190, 1199, 1212, 1237, 1251, 1265, 1276, 1293, 1335, 1341, 1362, 1381, 1403, 1457, 1471, 1480, 1480, 1495, 1507, 1518, 1557, 1559, 1631, 1664, 1746, 2297, 3024, 3061, 3062, 3080, 3093, 3115, 3120, 3134, 3158, 3171, 3186, 3206, 3223, 3638
Zero-point energy: 642.8 kJ/mol
Entropy at 298.15 K (vibrations below 60 cm^-1 counted as 60): 529.5 J/(mol K)
Rotational constants (GHz): 0.909, 0.284, 0.228

30
COc1ccc(CNC(=O)CCC#N)cc1
C 2.911 -0.546 -3.725
O 3.335 -1.068 -2.481
C 2.420 -1.079 -1.476
C 1.113 -0.612 -1.599
C 0.260 -0.665 -0.501
C 0.688 -1.171 0.722
C -0.247 -1.204 1.903
N -0.827 0.103 2.170
C -2.119 0.387 1.883
O -2.937 -0.448 1.536
C -2.517 1.845 2.033
C -3.368 2.272 0.837
C -2.593 2.218 -0.403
N -1.942 2.155 -1.357
C 1.999 -1.634 0.828
C 2.860 -1.594 -0.257
H 2.091 -1.133 -4.140
H 3.771 -0.608 -4.384
H 2.599 0.495 -3.631
H 0.745 -0.203 -2.527
H -0.750 -0.292 -0.610
H -1.089 -1.871 1.725
H 0.282 -1.554 2.789
H -0.195 0.875 2.286
H -1.648 2.493 2.137
H -3.117 1.934 2.939
H -4.214 1.594 0.741
H -3.744 3.284 0.970
H 2.354 -2.029 1.772
H 3.879 -1.947 -0.180